**Computed bond strengths (isolated molecules, 298.15 K, ±0.5 kcal/mol)**

**Fc1cnnc(Cc2ccccc2)n1**

bond	radicals formed	bond dissociation enthalpy (kcal/mol)
C-H	Fc1cnnc([CH]c2ccccc2)n1 + hydrogen atom, [H]	82.3
C-C	Fc1cnn[c]n1 + benzyl radical, [CH2]c1ccccc1	92.8
C-C	[CH2]c1nncc(F)n1 + phenyl radical, [c]1ccccc1	93.4
C-H	Fc1[c]nnc(Cc2ccccc2)n1 + hydrogen atom, [H]	109.9
C-H	Fc1cnnc(Cc2c[c]ccc2)n1 + hydrogen atom, [H]	112.7
C-H	Fc1cnnc(Cc2cc[c]cc2)n1 + hydrogen atom, [H]	113.0
C-H	Fc1cnnc(Cc2[c]cccc2)n1 + hydrogen atom, [H]	113.3
C-F	fluorine atom, [F] + [c]1cnnc(Cc2ccccc2)n1	123.6

**CS(=O)(=O)C=CC1CC1**

bond	radicals formed	bond dissociation enthalpy (kcal/mol)
C-S	methyl radical, [CH3] + O=[S](=O)C=CC1CC1	71.7
C-S	C[S](=O)=O + [CH]=CC1CC1	83.2
C-H	CS(=O)(=O)C=C[C]1CC1 + hydrogen atom, [H]	96.6
C-H	[CH2]S(=O)(=O)C=CC1CC1 + hydrogen atom, [H]	104.0
C-H	CS(=O)(=O)C=[C]C1CC1 + hydrogen atom, [H]	107.7
C-H	CS(=O)(=O)C=CC1[CH]C1 + hydrogen atom, [H]	109.0
C-H	CS(=O)(=O)[C]=CC1CC1 + hydrogen atom, [H]	112.3
C-C	[CH]=CS(C)(=O)=O + [CH]1CC1	113.3